Tautomers, calculated (gas phase, 298.15 K, ±0.03 eV)

| tautomer A | tautomer B | ΔH (A to B) (eV) | ΔG (A to B) (eV) |
| --- | --- | --- | --- |
| CC(=O)NCOc1cccc(N=C(C)O)c1 | CC(=O)NCOc1cccc(NC(C)=O)c1 | -0.381 | -0.423 |
| C=C(O)NCOc1cccc(N=C(C)O)c1 | CC(=O)NCOc1cccc(NC(C)=O)c1 | -1.626 | -1.663 |
| CC(O)=NCOc1cccc(N=C(C)O)c1 | CC(=O)NCOc1cccc(NC(C)=O)c1 | -0.987 | -1.034 |
| C=C(O)Nc1cccc(OCN=C(C)O)c1 | CC(=O)NCOc1cccc(NC(C)=O)c1 | -1.584 | -1.638 |
| C=C(O)Oc1cccc(OCNC(C)=O)c1 | CC(=O)NCOc1cccc(OC(C)=O)c1 | -1.180 | -1.225 |
| C=C(O)Oc1cccc(OCN=C(C)O)c1 | CC(=O)NCOc1cccc(OC(C)=O)c1 | -1.587 | -1.639 |
| CC(=O)Oc1cccc(OCN=C(C)O)c1 | CC(=O)NCOc1cccc(OC(C)=O)c1 | -0.535 | -0.562 |
| C=C(O)NCOc1cccc(OC(=C)O)c1 | CC(=O)NCOc1cccc(OC(C)=O)c1 | -2.172 | -2.208 |
| CC(O)=NCOc1cccc(S(C)(=O)=O)c1 | CC(=O)NCOc1cccc(S(C)(=O)=O)c1 | -0.565 | -0.585 |
| C=C(O)NCOc1cccc(S(C)(=O)=O)c1 | CC(=O)NCOc1cccc(S(C)(=O)=O)c1 | -1.112 | -1.119 |
| CC(=O)NCOC1=CC=CC(=S)C1 | CC(=O)NCOc1cccc(S)c1 | -0.959 | -0.947 |
| CC(O)=NCOC1=CC=CC(=S)C1 | CC(=O)NCOc1cccc(S)c1 | -1.507 | -1.526 |
| C=C(O)NCOc1cccc(S)c1 | CC(=O)NCOc1cccc(S)c1 | -1.188 | -1.192 |
| CC(O)=NCOc1cccc(S)c1 | CC(=O)NCOc1cccc(S)c1 | -0.547 | -0.565 |
| CC(O)=Nc1cccc(OC=C(O)O)c1 | CC(=O)Nc1cccc(OCC(=O)O)c1 | -1.481 | -1.474 |
| CC(=O)Nc1cccc(OC=C(O)O)c1 | CC(=O)Nc1cccc(OCC(=O)O)c1 | -1.024 | -1.002 |
| CC(O)=Nc1cccc(OCC(=O)O)c1 | CC(=O)Nc1cccc(OCC(=O)O)c1 | -0.453 | -0.486 |
| C=C(O)Nc1cccc(OC=C(O)O)c1 | CC(=O)Nc1cccc(OCC(=O)O)c1 | -2.066 | -2.063 |
| C=C(O)Nc1cccc(OCC(C)C)c1 | CC(=O)Nc1cccc(OCC(C)C)c1 | -1.091 | -1.122 |
| CC(O)=Nc1cccc(OCC(C)C)c1 | CC(=O)Nc1cccc(OCC(C)C)c1 | -0.467 | -0.497 |
| C=C(O)Nc1cccc(OCC(F)(F)F)c1 | CC(=O)Nc1cccc(OCC(F)(F)F)c1 | -1.079 | -1.103 |
| CC(O)=Nc1cccc(OCC(F)(F)F)c1 | CC(=O)Nc1cccc(OCC(F)(F)F)c1 | -0.488 | -0.515 |
| C=C(O)Nc1cccc(OCC2CC2)c1 | CC(=O)Nc1cccc(OCC2CC2)c1 | -1.080 | -1.110 |
| CC(O)=Nc1cccc(OCC2CC2)c1 | CC(=O)Nc1cccc(OCC2CC2)c1 | -0.471 | -0.497 |
| CC(O)=Nc1cccc(OCC=O)c1 | CC(=O)Nc1cccc(OCC=O)c1 | -0.490 | -0.542 |
| C=C(O)Nc1cccc(OCC=O)c1 | CC(=O)Nc1cccc(OCC=O)c1 | -1.072 | -1.100 |
| CC(O)=Nc1cccc(OC=CO)c1 | CC(=O)Nc1cccc(OCC=O)c1 | -0.673 | -0.724 |
| C=C(O)Nc1cccc(OC=CO)c1 | CC(=O)Nc1cccc(OCC=O)c1 | -1.276 | -1.332 |
| CC(O)=Nc1cccc(OCF)c1 | CC(=O)Nc1cccc(OCF)c1 | -0.424 | -0.446 |
| C=C(O)Nc1cccc(OCF)c1 | CC(=O)Nc1cccc(OCF)c1 | -1.046 | -1.074 |
| CC(O)=Nc1cccc(OCN(C)C)c1 | CC(=O)Nc1cccc(OCN(C)C)c1 | -0.469 | -0.497 |
| C=C(O)Nc1cccc(OCN(C)C)c1 | CC(=O)Nc1cccc(OCN(C)C)c1 | -1.073 | -1.094 |
| CC(O)=Nc1cccc(OCS)c1 | CC(=O)Nc1cccc(OCS)c1 | -0.462 | -0.474 |
| C=C(O)Nc1cccc(OCS)c1 | CC(=O)Nc1cccc(OCS)c1 | -1.107 | -1.127 |